Bond lengths and angles, calculated (isolated molecules, atoms numbered as in the SMILES, hydrogens last)

**O=C(O)[C@H]1C(=O)NC(=O)[C@H]1c1ccc(Cl)cc1**

bond: length (Å)
O1=C2: 1.202
C2-O3: 1.339
C2-C4: 1.512
C4-C5: 1.526
C5=O6: 1.201
C5-N7: 1.379
N7-C8: 1.385
C8=O9: 1.201
C8-C10: 1.527
C10-C11: 1.503
C11:C12: 1.394
C12:C13: 1.389
C13:C14: 1.388
C14-Cl15: 1.730
C14:C16: 1.388
C16:C17: 1.389
C10-C4: 1.551
C17:C11: 1.394

angle: value (degrees)
O1-C2-O3: 124.1
O1-C2-C4: 124.0
O3-C2-C4: 111.9
C2-C4-C5: 107.9
C2-C4-C10: 111.0
C5-C4-C10: 104.1
C4-C5-O6: 126.9
C4-C5-N7: 107.0
O6-C5-N7: 126.1
C5-N7-C8: 114.8
N7-C8-O9: 125.3
N7-C8-C10: 107.0
O9-C8-C10: 127.7
C8-C10-C11: 115.4

**N[C@@]1([N+](=O)[O-])CC[C@H](/C=N/[C@]23CCO[C@H]2CCOC3)CC1**

bond: length (Å)
N1-C2: 1.430
C2-N3: 1.564
N3=O4: 1.221
N3-O5: 1.221
C2-C6: 1.518
C6-C7: 1.524
C7-C8: 1.534
C8-C9: 1.500
C9=N10: 1.267
N10-C11: 1.459
C11-C12: 1.534
C12-C13: 1.538
C13-O14: 1.430
O14-C15: 1.420
C15-C16: 1.525
C16-C17: 1.518
C17-O18: 1.417
O18-C19: 1.411
C8-C20: 1.522
C20-C21: 1.524
C21-C2: 1.519
C15-C11: 1.538
C19-C11: 1.528

angle: value (degrees)
N1-C2-N3: 107.4
N1-C2-C6: 110.8
N1-C2-C21: 110.9
N3-C2-C6: 108.5
N3-C2-C21: 107.7
C6-C2-C21: 111.4
C2-N3-O4: 117.0
C2-N3-O5: 118.2
O4-N3-O5: 124.6
C2-C6-C7: 112.8
C6-C7-C8: 111.4
C7-C8-C9: 108.9
C7-C8-C20: 110.5
C9-C8-C20: 113.3

**N[C@@]1([N+](=O)[O-])CC[C@H](/C=N\[C@]23CCO[C@H]2CCOC3)CC1**

bond: length (Å)
N1-C2: 1.443
C2-N3: 1.542
N3=O4: 1.218
N3-O5: 1.222
C2-C6: 1.526
C6-C7: 1.524
C7-C8: 1.530
C8-C9: 1.505
C9=N10: 1.270
N10-C11: 1.463
C11-C12: 1.546
C12-C13: 1.530
C13-O14: 1.418
O14-C15: 1.417
C15-C16: 1.519
C16-C17: 1.518
C17-O18: 1.430
O18-C19: 1.412
C8-C20: 1.533
C20-C21: 1.526
C21-C2: 1.519
C15-C11: 1.552
C19-C11: 1.528

angle: value (degrees)
N1-C2-N3: 102.9
N1-C2-C6: 115.1
N1-C2-C21: 110.2
N3-C2-C6: 106.8
N3-C2-C21: 110.1
C6-C2-C21: 111.3
C2-N3-O4: 119.4
C2-N3-O5: 115.6
O4-N3-O5: 125.0
C2-C6-C7: 112.6
C6-C7-C8: 110.7
C7-C8-C9: 110.2
C7-C8-C20: 109.9
C9-C8-C20: 108.7

**CN(C)[C@H](Oc1cnnc(N)n1)N(C=O)Cc1nnc[nH]1**

bond: length (Å)
C1-N2: 1.456
N2-C3: 1.461
N2-C4: 1.416
C4-O5: 1.451
O5-C6: 1.348
C6:C7: 1.403
C7:N8: 1.322
N8:N9: 1.330
N9:C10: 1.340
C10-N11: 1.350
C10:N12: 1.349
C4-N13: 1.457
N13-C14: 1.360
C14=O15: 1.224
N13-C16: 1.465
C16-C17: 1.495
C17:N18: 1.312
N18:N19: 1.382
N19:C20: 1.307
C20:N21: 1.356
N12:C6: 1.302
N21:C17: 1.360

angle: value (degrees)
C1-N2-C3: 111.0
C1-N2-C4: 111.7
C3-N2-C4: 114.4
N2-C4-O5: 109.5
N2-C4-N13: 111.7
O5-C4-N13: 108.6
C4-O5-C6: 117.8
O5-C6-C7: 118.8
O5-C6-N12: 119.5
C7-C6-N12: 121.7
C6-C7-N8: 119.6
C7-N8-N9: 120.3
N8-N9-C10: 117.5
N9-C10-N11: 118.6

**CS[C@H]1CC[C@H](c2ccc(C(F)(F)F)cc2)C1**

bond: length (Å)
C1-S2: 1.800
S2-C3: 1.815
C3-C4: 1.529
C4-C5: 1.536
C5-C6: 1.555
C6-C7: 1.505
C7:C8: 1.393
C8:C9: 1.391
C9:C10: 1.388
C10-C11: 1.498
C11-F12: 1.338
C11-F13: 1.343
C11-F14: 1.338
C10:C15: 1.392
C15:C16: 1.386
C6-C17: 1.543
C17-C3: 1.526
C16:C7: 1.398

angle: value (degrees)
C1-S2-C3: 99.9
S2-C3-C4: 108.5
S2-C3-C17: 113.2
C4-C3-C17: 102.0
C3-C4-C5: 104.6
C4-C5-C6: 106.1
C5-C6-C7: 114.4
C5-C6-C17: 104.8
C7-C6-C17: 112.5
C6-C7-C8: 121.0
C6-C7-C16: 120.7
C8-C7-C16: 118.3
C7-C8-C9: 121.1
C8-C9-C10: 119.7

**CC(C)CC(=O)OC(=O)n1nncc1C(=O)O**

bond: length (Å)
C1-C2: 1.523
C2-C3: 1.523
C2-C4: 1.523
C4-C5: 1.491
C5=O6: 1.188
C5-O7: 1.413
O7-C8: 1.340
C8=O9: 1.198
C8-N10: 1.402
N10:N11: 1.370
N11:N12: 1.282
N12:C13: 1.367
C13:C14: 1.365
C14-C15: 1.500
C15=O16: 1.201
C15-O17: 1.323
C14:N10: 1.381

angle: value (degrees)
C1-C2-C3: 110.9
C1-C2-C4: 109.4
C3-C2-C4: 111.1
C2-C4-C5: 113.5
C4-C5-O6: 129.8
C4-C5-O7: 109.8
O6-C5-O7: 120.4
C5-O7-C8: 117.0
O7-C8-O9: 123.0
O7-C8-N10: 113.8
O9-C8-N10: 123.0
C8-N10-N11: 118.6
C8-N10-C14: 131.6
N11-N10-C14: 109.8